Conformers, calculated (gas phase, atoms numbered as in the SMILES, hydrogens last, machine-learned potential, ±0.1 kcal/mol)

C=C[C@H](C#CC)C[C@H](C=C)C(C)(C)C

conformer: shape, relative energy (kcal/mol)
1: C1-C2-C3-C4 -122°; C2-C3-C7-C8 -65°; C3-C7-C8-C9 -68°; C7-C8-C9-C10 -21°; C7-C8-C11-C12 -67°, 0.00
2: C1-C2-C3-C4 -2°; C2-C3-C7-C8 61°; C3-C7-C8-C9 -99°; C7-C8-C9-C10 117°; C7-C8-C11-C12 -64°, 0.27
3: C1-C2-C3-C4 10°; C2-C3-C7-C8 -57°; C3-C7-C8-C9 -62°; C7-C8-C9-C10 -26°; C7-C8-C11-C12 -64°, 0.71
4: C1-C2-C3-C4 5°; C2-C3-C7-C8 -152°; C3-C7-C8-C9 -53°; C7-C8-C9-C10 124°; C7-C8-C11-C12 -169°, 0.74
5: C1-C2-C3-C4 -124°; C2-C3-C7-C8 -177°; C3-C7-C8-C9 -131°; C7-C8-C9-C10 119°; C7-C8-C11-C12 -53°, 0.94

C=C[C@H](C#CC)C[C@@H](C=C)C(C)(C)C

1: C1-C2-C3-C4 3°; C2-C3-C7-C8 -173°; C3-C7-C8-C9 67°; C7-C8-C9-C10 -113°; C7-C8-C11-C12 64°, 0.00
2: C1-C2-C3-C4 126°; C2-C3-C7-C8 -176°; C3-C7-C8-C9 66°; C7-C8-C9-C10 -114°; C7-C8-C11-C12 -178°, 1.13
3: C1-C2-C3-C4 -124°; C2-C3-C7-C8 -172°; C3-C7-C8-C9 71°; C7-C8-C9-C10 20°; C7-C8-C11-C12 -54°, 1.69
4: C1-C2-C3-C4 -125°; C2-C3-C7-C8 -177°; C3-C7-C8-C9 67°; C7-C8-C9-C10 24°; C7-C8-C11-C12 -57°, 1.71
5: C1-C2-C3-C4 3°; C2-C3-C7-C8 53°; C3-C7-C8-C9 65°; C7-C8-C9-C10 -126°; C7-C8-C11-C12 -60°, 2.88

O=C(CO)[C@H](O)CCl

1: O1-C2-C3-O4 2°; C2-C3-O4-H11 -4°; O1-C2-C5-O6 179°; C2-C5-O6-H13 -83°; C2-C5-C7-Cl8 69°; hydrogen bond O4-H···O1 2.04 Å, 0.00
2: O1-C2-C3-O4 1°; C2-C3-O4-H11 0°; O1-C2-C5-O6 172°; C2-C5-O6-H13 -177°; C2-C5-C7-Cl8 -178°; hydrogen bond O4-H···O1 2.04 Å, 0.14
3: O1-C2-C3-O4 -3°; C2-C3-O4-H11 3°; O1-C2-C5-O6 1°; C2-C5-O6-H13 -1°; C2-C5-C7-Cl8 -78°; hydrogen bond O4-H···O1 2.04 Å; hydrogen bond O6-H···O1 1.96 Å, 0.43

Cc1ccc(-c2ccnc([S@](C)=O)n2)cc1

1: C4-C5-C6-C7 -168°; N9-C10-S11-C12 -69°, 0.00
2: C4-C5-C6-C7 10°; N9-C10-S11-C12 -67°, 0.00
3: C4-C5-C6-C7 -171°; N9-C10-S11-C12 -68°, 0.00
4: C4-C5-C6-C7 -9°; N9-C10-S11-C12 -65°, 0.02
5: C4-C5-C6-C7 -161°; N9-C10-S11-C12 114°, 0.95

N#COCc1nn[nH]n1

1: C2-O3-C4-C5 -63°; O3-C4-C5-N6 -78°, 0.00
2: C2-O3-C4-C5 -179°; O3-C4-C5-N6 -94°, 0.42
3: C2-O3-C4-C5 -57°; O3-C4-C5-N6 113°, 0.54

C=C(C)CSC(=O)CCCl

1: C1-C2-C4-S5 -114°; C2-C4-S5-C6 -99°; C4-S5-C6-O7 -1°; S5-C6-C8-C9 -135°; C6-C8-C9-Cl10 68°, 0.00
2: C1-C2-C4-S5 113°; C2-C4-S5-C6 100°; C4-S5-C6-O7 1°; S5-C6-C8-C9 -138°; C6-C8-C9-Cl10 69°, 0.49
3: C1-C2-C4-S5 -115°; C2-C4-S5-C6 -98°; C4-S5-C6-O7 -2°; S5-C6-C8-C9 144°; C6-C8-C9-Cl10 -70°, 0.50
4: C1-C2-C4-S5 -113°; C2-C4-S5-C6 -101°; C4-S5-C6-O7 1°; S5-C6-C8-C9 -165°; C6-C8-C9-Cl10 -179°, 0.74